Bonds broken and formed (computed, gas phase, 298.15 K, bond dissociation enthalpies in kJ/mol, ±2 kJ/mol)

CC(C)c1ncccc1-c1cccs1 + hydrogen fluoride, F -> Fc1ncccc1-c1cccs1 + propane, CCC: ΔH 35 kJ/mol
  broken: C-C in CC(C)c1ncccc1-c1cccs1 398, F-H in hydrogen fluoride, F 570
  formed: C-F in Fc1ncccc1-c1cccs1 521, C-H in propane, CCC 412

CC(C)c1ncccc1Br + hydrogen chloride, Cl -> CC(C)c1nc(Cl)ccc1Br + hydrogen, [H][H]: ΔH 57 kJ/mol
  broken: C-H in CC(C)c1ncccc1Br 449, Cl-H in hydrogen chloride, Cl 431
  formed: C-Cl in CC(C)c1nc(Cl)ccc1Br 388, H-H in hydrogen, [H][H] 435

CC(C)c1ncccc1C(=O)O + ammonia, N -> Nc1ncccc1C(=O)O + propane, CCC: ΔH -23 kJ/mol
  broken: C-C in CC(C)c1ncccc1C(=O)O 402, N-H in ammonia, N 449
  formed: C-N in Nc1ncccc1C(=O)O 462, C-H in propane, CCC 412